Calculated vibrations (isolated molecules, harmonic):

**CC[C@]1(N(C)C)N[C@H](P(C)C)[C@](C)(C(=O)O)[C@]1(P(C)C)[Si](C)(C)C, C17H38N2O2P2Si**

Frequencies (harmonic, cm-1): 21, 54, 68, 74, 91, 104, 110, 122, 135, 146, 148, 166, 172, 174, 180, 187, 189, 192, 197, 204, 209, 212, 217, 218, 225, 231, 236, 239, 249, 255, 260, 267, 268, 274, 277, 294, 304, 316, 316, 334, 345, 352, 355, 373, 382, 446, 455, 477, 499, 545, 582, 613, 637, 643, 647, 678, 680, 690, 696, 698, 704, 711, 725, 728, 755, 788, 794, 800, 825, 831, 835, 846, 855, 860, 869, 877, 881, 882, 891, 921, 939, 944, 953, 960, 970, 981, 1007, 1040, 1074, 1095, 1117, 1120, 1126, 1137, 1170, 1177, 1183, 1203, 1216, 1257, 1280, 1288, 1290, 1299, 1302, 1309, 1316, 1317, 1328, 1331, 1340, 1372, 1376, 1419, 1419, 1442, 1454, 1460, 1462, 1463, 1465, 1468, 1469, 1470, 1473, 1475, 1477, 1477, 1482, 1486, 1489, 1492, 1497, 1498, 1506, 1507, 1514, 1516, 1519, 1523, 1532, 1784, 2975, 2984, 3023, 3024, 3026, 3029, 3031, 3033, 3036, 3047, 3047, 3063, 3070, 3074, 3084, 3099, 3106, 3108, 3109, 3109, 3112, 3113, 3114, 3129, 3130, 3141, 3142, 3142, 3145, 3147, 3152, 3154, 3154, 3160, 3164, 3191, 3539, 3746
Zero-point energy: 337.1 kcal/mol
Entropy at 298.15 K (vibrations below 60 cm^-1 counted as 60): 797.7 J/(mol K)
Rotational constants (GHz): 0.249, 0.194, 0.175

**CC[C@]1(N(C)C)N[C@@H](P(C)C)[C@](C)(C(=O)O)[C@]1(P(C)C)[Si](C)(C)C, C17H38N2O2P2Si**

Frequencies (harmonic, cm-1): 28, 46, 56, 79, 87, 99, 107, 112, 129, 137, 156, 158, 166, 175, 183, 188, 189, 204, 207, 210, 213, 221, 226, 231, 235, 246, 246, 250, 253, 261, 266, 276, 280, 284, 299, 304, 314, 318, 322, 346, 351, 356, 364, 370, 395, 420, 473, 486, 516, 520, 556, 628, 641, 645, 661, 680, 684, 686, 696, 707, 724, 727, 731, 740, 768, 782, 789, 807, 810, 827, 838, 840, 852, 866, 868, 876, 878, 880, 904, 922, 937, 942, 951, 959, 964, 991, 1025, 1052, 1075, 1094, 1102, 1118, 1122, 1134, 1149, 1180, 1185, 1194, 1235, 1281, 1284, 1288, 1293, 1296, 1311, 1314, 1315, 1326, 1327, 1332, 1339, 1368, 1374, 1413, 1419, 1436, 1438, 1456, 1463, 1464, 1467, 1469, 1472, 1472, 1473, 1476, 1476, 1479, 1480, 1483, 1486, 1493, 1495, 1502, 1508, 1509, 1514, 1517, 1517, 1521, 1532, 1783, 2954, 2968, 2972, 3017, 3022, 3027, 3028, 3028, 3034, 3038, 3040, 3063, 3065, 3068, 3074, 3099, 3100, 3105, 3105, 3106, 3109, 3117, 3118, 3119, 3120, 3120, 3130, 3132, 3141, 3148, 3148, 3151, 3162, 3168, 3171, 3195, 3533, 3757
Zero-point energy: 337.2 kcal/mol
Entropy at 298.15 K (vibrations below 60 cm^-1 counted as 60): 793.6 J/(mol K)
Rotational constants (GHz): 0.242, 0.201, 0.168

**CC[C@]1(N(C)c2ccccc2)CSC[C@H]1C(=O)c1ccccn1, C19H22N2OS**

Frequencies (harmonic, cm-1): 24, 30, 41, 59, 70, 82, 96, 125, 136, 147, 160, 187, 215, 235, 241, 260, 290, 303, 326, 342, 353, 385, 395, 404, 420, 424, 476, 496, 511, 528, 573, 620, 624, 628, 679, 708, 718, 720, 750, 754, 769, 777, 792, 822, 825, 839, 848, 900, 904, 920, 929, 971, 978, 986, 992, 1003, 1005, 1012, 1014, 1018, 1051, 1056, 1059, 1068, 1093, 1107, 1113, 1130, 1140, 1149, 1163, 1170, 1172, 1192, 1206, 1220, 1231, 1246, 1257, 1288, 1295, 1311, 1320, 1330, 1336, 1362, 1369, 1377, 1396, 1411, 1464, 1471, 1477, 1484, 1490, 1501, 1502, 1505, 1507, 1515, 1534, 1537, 1618, 1621, 1634, 1649, 1743, 2991, 3041, 3042, 3067, 3082, 3086, 3089, 3113, 3117, 3124, 3134, 3136, 3168, 3176, 3177, 3184, 3194, 3203, 3210, 3214, 3218, 3222
Zero-point energy: 235.4 kcal/mol
Entropy at 298.15 K (vibrations below 60 cm^-1 counted as 60): 623.8 J/(mol K)
Rotational constants (GHz): 0.380, 0.229, 0.180

**CC[C@]1(N(C)c2ccccc2)CSC[C@@H]1C(=O)c1ccccn1, C19H22N2OS**

Frequencies (harmonic, cm-1): 26, 39, 58, 68, 78, 88, 104, 130, 151, 166, 180, 196, 213, 232, 234, 263, 278, 285, 305, 315, 328, 372, 403, 412, 421, 430, 466, 490, 522, 530, 584, 613, 624, 630, 686, 696, 712, 738, 752, 758, 769, 793, 794, 819, 825, 857, 864, 898, 920, 938, 940, 969, 986, 990, 997, 1004, 1011, 1014, 1018, 1021, 1046, 1053, 1067, 1069, 1091, 1095, 1108, 1113, 1139, 1153, 1163, 1169, 1171, 1186, 1192, 1210, 1233, 1249, 1264, 1284, 1294, 1304, 1310, 1320, 1340, 1348, 1353, 1379, 1397, 1417, 1457, 1470, 1479, 1482, 1492, 1498, 1501, 1502, 1504, 1521, 1531, 1535, 1617, 1624, 1633, 1643, 1741, 2990, 3043, 3047, 3059, 3079, 3080, 3104, 3106, 3117, 3120, 3123, 3134, 3144, 3174, 3176, 3184, 3192, 3195, 3202, 3207, 3209, 3223
Zero-point energy: 235.4 kcal/mol
Entropy at 298.15 K (vibrations below 60 cm^-1 counted as 60): 619.3 J/(mol K)
Rotational constants (GHz): 0.385, 0.225, 0.182

**CCC1(N(O)CN)CCCC1, C8H18N2O**

Frequencies (harmonic, cm-1): 70, 101, 111, 132, 179, 207, 232, 262, 293, 316, 344, 356, 384, 395, 444, 490, 551, 560, 648, 725, 783, 824, 850, 879, 888, 903, 927, 939, 966, 972, 1015, 1038, 1052, 1063, 1075, 1106, 1133, 1166, 1188, 1222, 1242, 1256, 1263, 1287, 1311, 1333, 1340, 1349, 1357, 1363, 1374, 1406, 1409, 1414, 1485, 1493, 1497, 1501, 1502, 1510, 1515, 1520, 1672, 3032, 3035, 3036, 3043, 3045, 3050, 3070, 3081, 3096, 3101, 3108, 3114, 3116, 3124, 3136, 3507, 3596, 3830
Zero-point energy: 166.3 kcal/mol
Entropy at 298.15 K (vibrations below 60 cm^-1 counted as 60): 443.2 J/(mol K)
Rotational constants (GHz): 1.268, 0.968, 0.736